Conformers, calculated (gas phase, atoms numbered as in the SMILES, hydrogens last, machine-learned potential, ±0.1 kcal/mol)

**Nc1ccc(/C=C/OCBr)cc1**

conformer: shape | ΔE (kcal/mol)
- 1: H13-N1-C2-C3 156°; C4-C5-C6-C7 -156°; C6-C7-O8-C9 6°; C7-O8-C9-Br10 -78° | 0.00
- 2: H13-N1-C2-C3 155°; C4-C5-C6-C7 22°; C6-C7-O8-C9 -175°; C7-O8-C9-Br10 -73° | 0.62
- 3: H13-N1-C2-C3 -28°; C4-C5-C6-C7 23°; C6-C7-O8-C9 -158°; C7-O8-C9-Br10 -72° | 0.73
- 4: H13-N1-C2-C3 156°; C4-C5-C6-C7 -155°; C6-C7-O8-C9 2°; C7-O8-C9-Br10 176° | 3.27
- 5: H13-N1-C2-C3 158°; C4-C5-C6-C7 -14°; C6-C7-O8-C9 178°; C7-O8-C9-Br10 -177° | 5.26

**Nc1ccc(/C=C\OCBr)cc1**

- 1: H13-N1-C2-C3 26°; C4-C5-C6-C7 178°; C6-C7-O8-C9 175°; C7-O8-C9-Br10 -76° | 0.00
- 2: H13-N1-C2-C3 27°; C4-C5-C6-C7 -176°; C6-C7-O8-C9 164°; C7-O8-C9-Br10 72° | 0.19

**Nc1ccc(/C=C/OCC2CC2)cc1**

- 1: H15-N1-C2-C3 155°; C4-C5-C6-C7 -157°; C6-C7-O8-C9 1°; C7-O8-C9-C10 178°; O8-C9-C10-C11 -152° | 0.00
- 2: H15-N1-C2-C3 -156°; C4-C5-C6-C7 -156°; C6-C7-O8-C9 2°; C7-O8-C9-C10 76°; O8-C9-C10-C11 146° | 1.06
- 3: H15-N1-C2-C3 27°; C4-C5-C6-C7 26°; C6-C7-O8-C9 -154°; C7-O8-C9-C10 76°; O8-C9-C10-C11 -158° | 1.55
- 4: H15-N1-C2-C3 155°; C4-C5-C6-C7 22°; C6-C7-O8-C9 -157°; C7-O8-C9-C10 -174°; O8-C9-C10-C11 -82° | 1.75
- 5: H15-N1-C2-C3 157°; C4-C5-C6-C7 -25°; C6-C7-O8-C9 153°; C7-O8-C9-C10 -74°; O8-C9-C10-C11 -79° | 1.76

**Nc1ccc(/C=C\OC[C@H]2CO2)cc1**

- 1: H15-N1-C2-C3 -27°; C4-C5-C6-C7 -4°; C6-C7-O8-C9 -173°; C7-O8-C9-C10 70°; O8-C9-C10-C11 -156° | 0.00
- 2: H15-N1-C2-C3 27°; C4-C5-C6-C7 -179°; C6-C7-O8-C9 179°; C7-O8-C9-C10 68°; O8-C9-C10-C11 -156° | 0.02
- 3: H15-N1-C2-C3 156°; C4-C5-C6-C7 6°; C6-C7-O8-C9 159°; C7-O8-C9-C10 -78°; O8-C9-C10-C11 97° | 0.56
- 4: H15-N1-C2-C3 -27°; C4-C5-C6-C7 -176°; C6-C7-O8-C9 -176°; C7-O8-C9-C10 -176°; O8-C9-C10-C11 -152° | 0.74
- 5: H15-N1-C2-C3 -156°; C4-C5-C6-C7 -6°; C6-C7-O8-C9 -160°; C7-O8-C9-C10 80°; O8-C9-C10-C11 95° | 0.81